# Calculated enthalpies of isomers of C6H10BNO3 (gas phase, 298.15 K, ±0.009 eV)

| isomer | enthalpy above the lowest of these (eV) |
| --- | --- |
| O=C1N[C@H](B(O)O)[C@H]1C1CC1 | 0.014 |
| O=C1N[C@H](B(O)O)[C@@H]1C1CC1 | 0.000 |